Acidities of COC(N)C(=O)NCS, calculated (gas phase, 298.15 K, from a machine-learned potential, ±2 kJ/mol):

ion formed: atom, deprotonation enthalpy (kJ/mol)
COC(N)C(=O)NC[S-]: S, 1433
COC(N)C(=O)[N-]CS: N, 1453
COC([NH-])C(=O)NCS: N, 1539
CO[C-](N)C(=O)NCS: C, 1555